Electron affinities of radicals (calculated, gas phase, 298.15 K, from a machine-learned potential, ±2 kJ/mol)

| radical | anion | electron affinity (kJ/mol) |
| --- | --- | --- |
| [NH]C(=O)CCCC(=O)O | [NH-]C(=O)CCCC(=O)O | 377 |
| NC(=O)[CH]CCC(=O)O | NC(=O)[CH-]CCC(=O)O | 228 |
| NC(=O)CC[CH]C(=O)O | NC(=O)CC[CH-]C(=O)O | 230 |
| NC(=O)CCCC([O])=O | NC(=O)CCCC(=O)[O-] | 382 |
| [CH2]C(=O)CC(C)C#N | [CH2-]C(=O)CC(C)C#N | 230 |
| CC(=O)[CH]C(C)C#N | CC(=O)[CH-]C(C)C#N | 229 |
| C[C](C#N)CC(C)=O | CC(=O)C[C-](C)C#N | 160 |
| [O]B(O)CON=O | O=NOCB([O-])O | 325 |
| OCCC1CCSC[N]1 | OCCC1CCSC[N-]1 | 187 |
| [O]C(=O)c1cccs1 | O=C([O-])c1cccs1 | 363 |